**Bond dissociation enthalpies of CP(C)C=CC=O (calculated, gas phase, 298.15 K, ±0.019 eV)**

bond	radicals formed	bond dissociation enthalpy (eV)
C-P	[CH3] + C[P]C=CC=O	3.076
C-P	C[P]C + [CH]=CC=O	3.735
C-H	CP(C)C=C[C]=O + [H]	3.929
C-C	[CH]=CP(C)C + [CH]=O	4.178
C-H	[CH2]P(C)C=CC=O + [H]	4.264
C-H	CP(C)[C]=CC=O + [H]	4.442
C-H	CP(C)C=[C]C=O + [H]	4.623